Calculated geometry and vibrations (isolated molecules, Å, at the energy minimum)

**COBCC(C)C, C5H13BO**

Harmonic vibrations (cm^-1): 64, 97, 114, 139, 193, 237, 260, 299, 323, 382, 412, 616, 652, 787, 891, 925, 933, 973, 985, 1025, 1080, 1141, 1159, 1198, 1200, 1226, 1243, 1293, 1365, 1382, 1398, 1402, 1418, 1440, 1494, 1498, 1502, 1508, 1510, 1518, 1521, 2551, 2984, 3017, 3021, 3025, 3037, 3041, 3092, 3099, 3104, 3118, 3126, 3134
Zero-point energy: 467 kJ/mol
Entropy at 298.15 K (vibrations below 60 cm^-1 counted as 60): 394.5 J/(mol K)
Rotational constants (GHz): 5.457, 1.253, 1.136

20
COBCC(C)C C5H13BO
C 2.105 -0.690 2.404
O 1.108 -0.442 1.423
B 0.737 0.813 1.099
C -0.407 1.040 0.055
C -0.921 -0.181 -0.708
C -2.214 0.140 -1.446
C 0.132 -0.692 -1.684
H 1.672 -1.302 3.191
H 2.477 0.243 2.827
H 2.924 -1.235 1.941
H 1.275 1.733 1.655
H -0.097 1.817 -0.655
H -1.231 1.507 0.614
H -1.123 -0.975 0.016
H -2.586 -0.728 -1.993
H -2.993 0.465 -0.756
H -2.050 0.944 -2.167
H 0.358 0.073 -2.430
H -0.222 -1.578 -2.213
H 1.056 -0.952 -1.170

**N=C(O)Cc1ccc(F)cc1, C8H8FNO**

Harmonic vibrations (cm^-1): 24, 52, 72, 191, 302, 328, 369, 420, 423, 493, 509, 534, 607, 611, 646, 724, 794, 832, 841, 867, 874, 898, 953, 961, 978, 1036, 1103, 1113, 1178, 1202, 1232, 1251, 1269, 1320, 1334, 1339, 1450, 1450, 1475, 1557, 1644, 1662, 1734, 3056, 3099, 3183, 3183, 3217, 3218, 3516, 3775
Zero-point energy: 388 kJ/mol
Entropy at 298.15 K (vibrations below 60 cm^-1 counted as 60): 407.2 J/(mol K)
Rotational constants (GHz): 3.290, 0.529, 0.515

19
N=C(O)Cc1ccc(F)cc1 C8H8FNO
N 1.952 -0.846 -1.465
C 1.536 0.311 -1.762
O 2.103 0.991 -2.782
C 0.436 1.125 -1.130
C -0.254 0.425 0.003
C 0.223 0.542 1.308
C -0.386 -0.133 2.358
C -1.482 -0.929 2.081
F -2.081 -1.582 3.090
C -1.985 -1.074 0.801
C -1.360 -0.390 -0.235
H 1.428 -1.224 -0.682
H 2.790 0.414 -3.136
H 0.878 2.065 -0.796
H -0.272 1.384 -1.918
H 1.082 1.169 1.507
H -0.028 -0.048 3.373
H -2.843 -1.705 0.630
H -1.739 -0.493 -1.243

**CSC/C=C/OP(=O)(O)O, C4H9O4PS**

Harmonic vibrations (cm^-1): 22, 32, 66, 90, 124, 177, 186, 200, 246, 261, 305, 315, 365, 400, 439, 463, 525, 541, 707, 756, 835, 847, 878, 932, 955, 980, 982, 1002, 1014, 1054, 1086, 1159, 1211, 1256, 1308, 1346, 1358, 1376, 1468, 1476, 1493, 1723, 3041, 3051, 3109, 3129, 3147, 3188, 3190, 3848, 3852
Zero-point energy: 368 kJ/mol
Entropy at 298.15 K (vibrations below 60 cm^-1 counted as 60): 470.4 J/(mol K)
Rotational constants (GHz): 2.309, 0.404, 0.381

19
CSC/C=C/OP(=O)(O)O C4H9O4PS
C 0.751 -0.042 -2.637
S 1.069 1.724 -2.513
C 1.500 1.815 -0.752
C 0.343 1.487 0.127
C 0.321 0.392 0.874
O -0.771 0.113 1.686
P -1.135 -1.399 1.977
O -0.052 -2.293 2.337
O -2.230 -1.244 3.090
O -1.904 -1.799 0.647
H 1.653 -0.612 -2.419
H 0.447 -0.236 -3.663
H -0.049 -0.341 -1.964
H 1.833 2.841 -0.599
H 2.344 1.154 -0.557
H -0.515 2.146 0.114
H 1.129 -0.325 0.941
H -2.946 -0.647 2.857
H -1.788 -2.734 0.454

**C=C[C@@H](C[C@H](C=C)S(C)(=O)=O)C(=O)OC, C10H16O4S**

Harmonic vibrations (cm^-1): 48, 63, 70, 96, 108, 122, 129, 151, 172, 190, 202, 219, 223, 236, 294, 321, 336, 350, 359, 413, 423, 466, 502, 520, 560, 598, 615, 701, 730, 768, 814, 865, 913, 941, 950, 961, 970, 987, 993, 1029, 1038, 1040, 1049, 1078, 1152, 1162, 1185, 1190, 1221, 1233, 1258, 1283, 1296, 1317, 1324, 1333, 1352, 1360, 1368, 1392, 1456, 1458, 1464, 1473, 1478, 1493, 1497, 1506, 1687, 1691, 1773, 3023, 3031, 3055, 3059, 3066, 3104, 3140, 3151, 3158, 3165, 3179, 3182, 3183, 3186, 3236, 3247
Zero-point energy: 665 kJ/mol
Entropy at 298.15 K (vibrations below 60 cm^-1 counted as 60): 543.5 J/(mol K)
Rotational constants (GHz): 0.741, 0.444, 0.368

31
C=C[C@@H](C[C@H](C=C)S(C)(=O)=O)C(=O)OC C10H16O4S
C 0.578 3.354 -0.804
C 0.724 2.033 -0.726
C 0.521 1.264 0.547
C -0.865 0.602 0.652
C -1.421 -0.076 -0.600
C -2.863 -0.487 -0.490
C -3.599 -0.429 0.619
S -0.475 -1.491 -1.187
C -0.516 -2.658 0.133
O 0.886 -1.064 -1.376
O -1.191 -2.043 -2.302
C 1.631 0.273 0.850
O 1.512 -0.660 1.610
O 2.773 0.598 0.251
C 3.839 -0.337 0.457
H 0.705 3.879 -1.740
H 0.337 3.947 0.069
H 0.982 1.456 -1.605
H 0.572 1.976 1.377
H -0.857 -0.092 1.493
H -1.578 1.391 0.893
H -1.317 0.595 -1.460
H -3.297 -0.870 -1.404
H -3.211 -0.064 1.559
H -4.631 -0.749 0.604
H 0.037 -2.258 0.979
H -0.025 -3.545 -0.262
H -1.552 -2.877 0.377
H 4.068 -0.424 1.515
H 3.550 -1.308 0.064
H 4.684 0.064 -0.091